# Calculated bond dissociation enthalpies (gas phase, 298.15 K, some bonds left out, machine-learned potential, ±0.5 kcal/mol)

## OCCC=CCF

bond: radicals formed | bond dissociation enthalpy (kcal/mol)
C-H: OCCC=[C]CF + [H] | 110.6
C-H: OCC[C]=CCF + [H] | 108.6
O-H: [O]CCC=CCF + [H] | 106.0
C-C: [CH2]CO + [CH]=CCF | 102.7
C-C: [CH]=CCCO + [CH2]F | 102.5
C-F: [CH2]C=CCCO + [F] | 97.6
C-H: O[CH]CC=CCF + [H] | 96.0
C-O: [OH] + [CH2]CC=CCF | 95.3
C-H: OC[CH]C=CCF + [H] | 87.6
C-H: OCCC=C[CH]F + [H] | 85.9
C-C: [CH2]O + [CH2]C=CCF | 73.1

## COc1cc(S)cc(C=O)c1

C-H: COc1cc(S)[c]c(C=O)c1 + [H] | 115.1
C-H: COc1[c]c(C=O)cc(S)c1 + [H] | 114.8
C-H: COc1[c]c(S)cc(C=O)c1 + [H] | 113.9
C-O: C[O] + O=Cc1c[c]cc(S)c1 | 102.9
C-C: COc1c[c]cc(S)c1 + [CH]=O | 99.3
C-H: [CH2]Oc1cc(S)cc(C=O)c1 + [H] | 98.5
C-H: COc1cc(S)cc([C]=O)c1 + [H] | 91.4
C-S: COc1c[c]cc(C=O)c1 + [SH] | 87.7
S-H: COc1cc([S])cc(C=O)c1 + [H] | 81.5
C-O: [CH3] + [O]c1cc(S)cc(C=O)c1 | 67.3

## CCOc1nnno1

C-H: [CH2]COc1nnno1 + [H] | 103.1
C-H: C[CH]Oc1nnno1 + [H] | 99.6
C-C: [CH3] + [CH2]Oc1nnno1 | 93.2
C-O: [CH2]C + [O]c1nnno1 | 77.4

## O=C(O)c1cccnc1C(=O)O

O-H: [O]C(=O)c1ncccc1C(=O)O + [H] | 116.0
C-H: O=C(O)c1[c]ccnc1C(=O)O + [H] | 115.3
C-H: O=C(O)c1c[c]cnc1C(=O)O + [H] | 114.6
O-H: [O]C(=O)c1cccnc1C(=O)O + [H] | 114.0
C-H: O=C(O)c1cc[c]nc1C(=O)O + [H] | 109.8
C-O: O=[C]c1cccnc1C(=O)O + [OH] | 109.2
C-O: O=[C]c1ncccc1C(=O)O + [OH] | 108.4
C-C: O=[C]O + O=C(O)c1[c]cccn1 | 104.9
C-C: O=C(O)c1[c]nccc1 + O=[C]O | 99.4

## NC(=O)c1cncnc1

N-H: [NH]C(=O)c1cncnc1 + [H] | 111.2
C-H: NC(=O)c1cn[c]nc1 + [H] | 109.3
C-H: NC(=O)c1[c]ncnc1 + [H] | 104.1
C-C: N[C]=O + [c]1cncnc1 | 100.5
C-N: [NH2] + O=[C]c1cncnc1 | 99.0

## CS(=O)(=O)c1coc(Cc2ccccc2)n1

C-H: CS(=O)(=O)c1[c]oc(Cc2ccccc2)n1 + [H] | 123.4
C-H: CS(=O)(=O)c1coc(Cc2cc[c]cc2)n1 + [H] | 113.1
C-H: CS(=O)(=O)c1coc(Cc2[c]cccc2)n1 + [H] | 112.9
C-H: CS(=O)(=O)c1coc(Cc2c[c]ccc2)n1 + [H] | 112.8
C-H: [CH2]S(=O)(=O)c1coc(Cc2ccccc2)n1 + [H] | 104.8
C-C: CS(=O)(=O)c1co[c]n1 + [CH2]c1ccccc1 | 102.0
C-C: [CH2]c1nc(S(C)(=O)=O)co1 + [c]1ccccc1 | 91.7
C-S: C[S](=O)=O + [c]1coc(Cc2ccccc2)n1 | 86.8
C-H: CS(=O)(=O)c1coc([CH]c2ccccc2)n1 + [H] | 80.6
C-S: [CH3] + O=[S](=O)c1coc(Cc2ccccc2)n1 | 74.0

## Cc1cccc(S(=O)(=O)c2ccc(O)nc2)c1

C-O: Cc1cccc(S(=O)(=O)c2cc[c]nc2)c1 + [OH] | 116.3
C-H: Cc1cccc(S(=O)(=O)c2c[c]c(O)nc2)c1 + [H] | 115.3
C-H: Cc1cc[c]c(S(=O)(=O)c2ccc(O)nc2)c1 + [H] | 114.7
C-H: Cc1cccc(S(=O)(=O)c2[c]cc(O)nc2)c1 + [H] | 114.3
C-H: Cc1[c]c(S(=O)(=O)c2ccc(O)nc2)ccc1 + [H] | 114.2
C-H: Cc1c[c]cc(S(=O)(=O)c2ccc(O)nc2)c1 + [H] | 113.0
C-H: Cc1[c]ccc(S(=O)(=O)c2ccc(O)nc2)c1 + [H] | 112.9
C-H: Cc1cccc(S(=O)(=O)c2[c]nc(O)cc2)c1 + [H] | 110.0
C-C: [CH3] + O=S(=O)(c1c[c]ccc1)c1ccc(O)nc1 | 104.1
O-H: Cc1cccc(S(=O)(=O)c2ccc([O])nc2)c1 + [H] | 99.3
C-H: [CH2]c1cccc(S(=O)(=O)c2ccc(O)nc2)c1 + [H] | 90.0
C-S: Cc1cccc([S](=O)=O)c1 + Oc1cc[c]cn1 | 83.8
C-S: Cc1c[c]ccc1 + O=[S](=O)c1ccc(O)nc1 | 83.2

## COC(=O)COc1cccc(OC)c1

C-H: COC(=O)COc1cc[c]c(OC)c1 + [H] | 113.8
C-H: COC(=O)COc1[c]ccc(OC)c1 + [H] | 113.7
C-H: COC(=O)COc1c[c]cc(OC)c1 + [H] | 112.6
C-H: COC(=O)COc1[c]c(OC)ccc1 + [H] | 112.6
C-O: COC(=O)C[O] + COc1c[c]ccc1 | 102.6
C-O: COC(=O)COc1c[c]ccc1 + C[O] | 102.1
C-H: [CH2]OC(=O)COc1cccc(OC)c1 + [H] | 99.8
C-O: C[O] + COc1cccc(OC[C]=O)c1 | 99.8
C-H: [CH2]Oc1cccc(OCC(=O)OC)c1 + [H] | 97.8
C-H: COC(=O)[CH]Oc1cccc(OC)c1 + [H] | 89.3
C-O: [CH3] + COc1cccc(OCC([O])=O)c1 | 89.0
C-C: CO[C]=O + [CH2]Oc1cccc(OC)c1 | 88.3
C-O: COC(=O)COc1cccc([O])c1 + [CH3] | 64.1
C-O: [CH2]C(=O)OC + COc1cccc([O])c1 | 58.5